# Conformers, computed (gas phase, atoms numbered as in the SMILES, hydrogens last, ±0.1 kcal/mol)

## CC(C)/C=C\C=N/[Si](C)(C)C

conformer	shape	energy above the lowest (kcal/mol)
1	C1-C2-C4-C5 -119°; C4-C5-C6-N7 -180°; C6-N7-Si8-C9 -62°	0.00
2	C1-C2-C4-C5 -128°; C4-C5-C6-N7 -178°; C6-N7-Si8-C9 178°	0.05

## CC(C)/C=C/C=N/c1ccncc1

conformer	shape	energy above the lowest (kcal/mol)
1	C1-C2-C4-C5 3°; C4-C5-C6-N7 179°; C6-N7-C8-C9 -47°	0.00
2	C1-C2-C4-C5 -119°; C4-C5-C6-N7 180°; C6-N7-C8-C9 -92°	0.73
3	C1-C2-C4-C5 -119°; C4-C5-C6-N7 4°; C6-N7-C8-C9 48°	2.49